**Proton affinities of Cc1nc(CNC#N)sc1F (computed, gas phase, 298.15 K, ±0.5 kcal/mol)**

ion formed,atom,proton affinity (kcal/mol)
Cc1[nH+]c(CNC#N)sc1F,N,213.6
Cc1nc(CNC#[NH+])sc1F,N,204.6